## Calculated vibrations (isolated molecules, harmonic)

### COC(=O)C(Cl)Cl, C3H4Cl2O2

Frequencies (harmonic, cm-1): 36, 104, 147, 173, 234, 252, 327, 428, 686, 712, 778, 847, 901, 1067, 1186, 1222, 1253, 1268, 1335, 1483, 1499, 1506, 1803, 3071, 3156, 3173, 3192
Zero-point energy: 1.974 eV
Entropy at 298.15 K (vibrations below 60 cm^-1 counted as 60): 376.0 J/(mol K)
Rotational constants (GHz): 2.295, 1.303, 1.076

### CN(C=O)CCCO, C5H11NO2

Frequencies (harmonic, cm-1): 66, 147, 166, 182, 184, 261, 302, 350, 403, 445, 561, 628, 667, 755, 850, 907, 969, 1029, 1067, 1098, 1111, 1116, 1159, 1198, 1223, 1301, 1331, 1384, 1393, 1417, 1423, 1456, 1459, 1480, 1482, 1492, 1495, 1513, 1542, 1729, 3008, 3010, 3030, 3035, 3059, 3084, 3093, 3098, 3126, 3137, 3697
Zero-point energy: 4.533 eV
Entropy at 298.15 K (vibrations below 60 cm^-1 counted as 60): 382.0 J/(mol K)
Rotational constants (GHz): 2.819, 1.692, 1.225

### CN(C)CNC(=O)[C@@H](N)[N+](=O)[O-], C5H12N4O3

Frequencies (harmonic, cm-1): 29, 44, 68, 79, 101, 162, 241, 251, 260, 270, 297, 312, 339, 401, 410, 450, 514, 539, 618, 650, 682, 741, 811, 849, 873, 892, 929, 1030, 1062, 1073, 1083, 1123, 1143, 1189, 1234, 1241, 1255, 1292, 1328, 1382, 1398, 1406, 1419, 1445, 1467, 1486, 1489, 1500, 1512, 1527, 1553, 1628, 1674, 1770, 2947, 2969, 3073, 3077, 3086, 3123, 3137, 3140, 3144, 3510, 3603, 3615
Zero-point energy: 5.390 eV
Entropy at 298.15 K (vibrations below 60 cm^-1 counted as 60): 472.7 J/(mol K)
Rotational constants (GHz): 1.770, 0.516, 0.498

### CC(=O)N[C@@H]1C=C1C, C6H9NO

Frequencies (harmonic, cm-1): 43, 59, 98, 115, 154, 246, 308, 377, 421, 454, 532, 632, 665, 720, 756, 936, 965, 992, 999, 1054, 1058, 1062, 1092, 1133, 1226, 1278, 1374, 1402, 1412, 1478, 1480, 1490, 1495, 1536, 1745, 1836, 3050, 3055, 3093, 3124, 3132, 3145, 3158, 3283, 3641
Zero-point energy: 3.800 eV
Entropy at 298.15 K (vibrations below 60 cm^-1 counted as 60): 398.6 J/(mol K)
Rotational constants (GHz): 3.928, 1.427, 1.127

### CC(C)C1CCSCC1, C8H16S

Frequencies (harmonic, cm-1): 52, 94, 196, 226, 244, 247, 249, 279, 329, 384, 418, 461, 480, 578, 679, 716, 789, 804, 864, 917, 929, 946, 972, 993, 1014, 1044, 1053, 1091, 1113, 1129, 1171, 1214, 1229, 1232, 1275, 1308, 1315, 1325, 1344, 1364, 1371, 1402, 1407, 1412, 1425, 1470, 1476, 1478, 1491, 1494, 1505, 1515, 1518, 2977, 3007, 3018, 3029, 3032, 3033, 3036, 3038, 3076, 3082, 3103, 3104, 3106, 3106, 3110, 3119
Zero-point energy: 6.200 eV
Entropy at 298.15 K (vibrations below 60 cm^-1 counted as 60): 407.1 J/(mol K)
Rotational constants (GHz): 2.695, 0.802, 0.726

### CCO[C@@]1(S(=O)(=O)NC(N)=O)COC[C@@]1(SC)C(F)F, C9H16F2N2O5S2

Frequencies (harmonic, cm-1): 27, 44, 62, 67, 90, 106, 108, 125, 142, 161, 181, 191, 206, 232, 235, 243, 251, 253, 267, 275, 296, 314, 334, 344, 371, 387, 389, 395, 437, 516, 542, 559, 576, 587, 603, 630, 668, 678, 727, 747, 764, 831, 836, 847, 889, 945, 970, 983, 986, 995, 1010, 1039, 1066, 1098, 1110, 1126, 1127, 1134, 1150, 1163, 1178, 1189, 1196, 1203, 1273, 1312, 1322, 1346, 1357, 1372, 1378, 1398, 1402, 1408, 1414, 1426, 1435, 1478, 1492, 1501, 1505, 1510, 1524, 1534, 1620, 1808, 3029, 3045, 3054, 3056, 3059, 3092, 3128, 3134, 3145, 3150, 3166, 3167, 3172, 3496, 3584, 3731
Zero-point energy: 7.515 eV
Entropy at 298.15 K (vibrations below 60 cm^-1 counted as 60): 624.9 J/(mol K)
Rotational constants (GHz): 0.402, 0.272, 0.252